Computed enthalpies of homolysis (gas phase, 298.15 K, some bonds left out, ±0.6 kcal/mol):

CC(=O)NC(N)C(=O)OCC(=O)O:

| bond | radicals formed | enthalpy of homolysis (kcal/mol) |
| --- | --- | --- |
| C-N | CC(=O)N[CH]C(=O)OCC(=O)O + [NH2] | 72.4 |
| C-N | CC([NH])=O + N[CH]C(=O)OCC(=O)O | 78.3 |
| C-H | CC(=O)N[C](N)C(=O)OCC(=O)O + [H] | 80.5 |
| C-O | CC(=O)NC(N)C([O])=O + [CH2]C(=O)O | 84.1 |
| C-C | CC(=O)N[CH]N + O=[C]OCC(=O)O | 87.9 |
| C-C | [CH3] + NC(N[C]=O)C(=O)OCC(=O)O | 89.2 |
| C-C | [CH2]OC(=O)C(N)NC(C)=O + O=[C]O | 89.9 |
| C-H | CC(=O)NC(N)C(=O)O[CH]C(=O)O + [H] | 94.8 |
| C-N | C[C]=O + [NH]C(N)C(=O)OCC(=O)O | 98.2 |
| C-H | [CH2]C(=O)NC(N)C(=O)OCC(=O)O + [H] | 98.5 |
| N-H | CC(=O)NC([NH])C(=O)OCC(=O)O + [H] | 101.8 |
| C-O | CC(=O)NC(N)[C]=O + [O]CC(=O)O | 102.2 |
| N-H | CC(=O)[N]C(N)C(=O)OCC(=O)O + [H] | 108.0 |
| C-O | CC(=O)NC(N)C(=O)OC[C]=O + [OH] | 109.7 |
| O-H | CC(=O)NC(N)C(=O)OCC([O])=O + [H] | 111.7 |

Cc1cccc(C=CCS(C)(=O)=O)c1:

| bond | radicals formed | enthalpy of homolysis (kcal/mol) |
| --- | --- | --- |
| C-S | [CH2]C=Cc1cccc(C)c1 + C[S](=O)=O | 54.3 |
| C-S | Cc1cccc(C=CC[S](=O)=O)c1 + [CH3] | 72.2 |
| C-H | Cc1cccc(C=C[CH]S(C)(=O)=O)c1 + [H] | 83.1 |
| C-H | [CH2]c1cccc(C=CCS(C)(=O)=O)c1 + [H] | 89.8 |
| C-C | [CH3] + CS(=O)(=O)CC=Cc1c[c]ccc1 | 103.6 |
| C-H | Cc1cccc([C]=CCS(C)(=O)=O)c1 + [H] | 104.4 |
| C-H | [CH2]S(=O)(=O)CC=Cc1cccc(C)c1 + [H] | 104.9 |
| C-C | [CH]=Cc1cccc(C)c1 + [CH2]S(C)(=O)=O | 105.4 |
| C-H | Cc1cccc(C=[C]CS(C)(=O)=O)c1 + [H] | 109.6 |
| C-H | Cc1[c]c(C=CCS(C)(=O)=O)ccc1 + [H] | 112.3 |
| C-H | Cc1c[c]cc(C=CCS(C)(=O)=O)c1 + [H] | 112.7 |
| C-H | Cc1[c]ccc(C=CCS(C)(=O)=O)c1 + [H] | 112.9 |
| C-H | Cc1cc[c]c(C=CCS(C)(=O)=O)c1 + [H] | 113.3 |
| C-C | Cc1c[c]ccc1 + [CH]=CCS(C)(=O)=O | 117.5 |

CC(c1cnnc(N(C)c2occ(N)c2N)c1)c1cccnn1:

| bond | radicals formed | enthalpy of homolysis (kcal/mol) |
| --- | --- | --- |
| C-N | CC(c1cnnc([N]c2occ(N)c2N)c1)c1cccnn1 + [CH3] | 55.3 |
| C-C | [CH3] + CN(c1cc([CH]c2cccnn2)cnn1)c1occ(N)c1N | 73.1 |
| C-N | CC(c1c[c]nnc1)c1cccnn1 + C[N]c1occ(N)c1N | 76.1 |
| C-H | C[C](c1cnnc(N(C)c2occ(N)c2N)c1)c1cccnn1 + [H] | 84.0 |
| N-H | CC(c1cnnc(N(C)c2occ(N)c2[NH])c1)c1cccnn1 + [H] | 84.6 |
| N-H | CC(c1cnnc(N(C)c2occ([NH])c2N)c1)c1cccnn1 + [H] | 86.3 |
| C-C | C[CH]c1cnnc(N(C)c2occ(N)c2N)c1 + [c]1cccnn1 | 89.7 |
| C-C | C[CH]c1cccnn1 + CN(c1c[c]cnn1)c1occ(N)c1N | 92.0 |
| C-H | [CH2]N(c1cc(C(C)c2cccnn2)cnn1)c1occ(N)c1N + [H] | 96.4 |
| C-N | C[N]c1cc(C(C)c2cccnn2)cnn1 + Nc1[c]occ1N | 104.6 |
| C-H | CC(c1[c]nnc(N(C)c2occ(N)c2N)c1)c1cccnn1 + [H] | 108.0 |
| C-N | CC(c1cnnc(N(C)c2oc[c]c2N)c1)c1cccnn1 + [NH2] | 109.1 |
| C-N | CC(c1cnnc(N(C)c2[c]c(N)co2)c1)c1cccnn1 + [NH2] | 109.4 |
| C-H | CC(c1[c]c(N(C)c2occ(N)c2N)nnc1)c1cccnn1 + [H] | 109.4 |
| C-H | CC(c1cnnc(N(C)c2occ(N)c2N)c1)c1cc[c]nn1 + [H] | 110.1 |
| C-H | CC(c1cnnc(N(C)c2occ(N)c2N)c1)c1[c]ccnn1 + [H] | 111.3 |
| C-H | CC(c1cnnc(N(C)c2occ(N)c2N)c1)c1c[c]cnn1 + [H] | 111.6 |
| C-H | CC(c1cnnc(N(C)c2o[c]c(N)c2N)c1)c1cccnn1 + [H] | 115.1 |